# Deprotonation enthalpies (calculated, gas phase, 298.15 K, ±0.02 eV)

## CC(=O)C1CC2CCCNC2C1

ion formed,atom,deprotonation enthalpy (eV)
[CH2-]C(=O)C1CC2CCCNC2C1,C,15.853
CC(=O)[C-]1CC2CCCNC2C1,C,15.942
CC(=O)C1CC2CCC[N-]C2C1,N,16.670

## CC(=O)C1CC2CCNCC21

ion formed,atom,deprotonation enthalpy (eV)
CC(=O)[C-]1CC2CCNCC12,C,15.839
[CH2-]C(=O)C1CC2CCNCC21,C,15.888
CC(=O)C1CC2CC[N-]CC21,N,16.597